## Heats of reaction, calculated (isolated molecules, 298.15 K, machine-learned potential, ±0.6 kcal/mol)

reaction	type	reaction enthalpy (kcal/mol)	Gibbs energy of reaction (kcal/mol)
CCCC=NCOC + C → CC + CCC=NCOC	exchange of groups with methane	2.1	1.5
CCCC=NCOC + [H][H] → CCCCNCOC	hydrogenation of the C=N bond	-22.3	-13.6
BrC1CSCS1 + N → NC1CSCS1 + Br	exchange of bromine for amino	-0.1	0.5
BrC1CSCS1 + OO → O=S1CSCC1Br + O	oxidation of the sulfur atom with hydrogen peroxide	-51.3	-49.8
N#Cc1ccnnn1 + O[N+](=O)[O-] → N#Cc1cc([N+](=O)[O-])nnn1 + O	nitration of the aromatic ring with nitric acid	-20.9	-19.6
N#Cc1ccnnn1 + O[N+](=O)[O-] → N#Cc1nnncc1[N+](=O)[O-] + O	nitration of the aromatic ring with nitric acid	-17.5	-16.3
CC(CO)c1nnsn1 + C → CC + OCCc1nnsn1	exchange of groups with methane	4.1	3.1
CC(CO)c1nnsn1 → CC(C=O)c1nnsn1 + [H][H]	loss of hydrogen from the alcohol	20.3	10.8
NC1CCOCC1 + ClCl → NC1CCOCC1Cl + Cl	chlorination of a saturated carbon	-32.3	-31.7
NC1CCOCC1 + ClCl → NC1(Cl)CCOCC1 + Cl	chlorination of a saturated carbon	-37.5	-36.4
CN(C)N1CCCC1 + ClCl → CN(C)N1CCC(Cl)C1 + Cl	chlorination of a saturated carbon	-30.7	-30.2
CN(C)N1CCCC1 + ClCl → CN(CCl)N1CCCC1 + Cl	chlorination of a saturated carbon	-34.7	-34.2
COCCO + C → CCO + COC	exchange of groups with methane	6.7	5.0
COCCO → C=COC + O	loss of water	5.5	-5.0
C#CCC1C=CCC=C1 + O → C#CCC1C=CCCC1O	addition of water to the C=C bond	-9.9	2.1
C#CCC1C=CCC=C1 + BrBr → C#CCC1C=CCC(Br)C1Br	addition of bromine to the C=C bond	-28.7	-16.4
C1=CC(C2CO2)CCC1 + Br → BrC1CCCCC1C1CO1	addition of hydrogen bromide to the C=C bond	-18.2	-6.8
C1=CC(C2CO2)CCC1 + ClCl → ClC1(C2CO2)C=CCCC1 + Cl	chlorination of a saturated carbon	-31.7	-30.7
N#CCC1C=C1[N+](=O)[O-] + [H][H] → N#CCC1CC1[N+](=O)[O-]	hydrogenation of the C=C bond	-64.0	-54.2
N#CCC1C=C1[N+](=O)[O-] + ClCl → N#CCC1(Cl)C=C1[N+](=O)[O-] + Cl	chlorination of a saturated carbon	-30.0	-29.2
NC(=O)CCl + ClCl → NC(=O)C(Cl)Cl + Cl	chlorination of a saturated carbon	-23.1	-22.6
NC(=O)CCl + C → CCCl + NC=O	exchange of groups with methane	6.6	4.7